Conformers, calculated (gas phase, atoms numbered as in the SMILES, hydrogens last, from a machine-learned potential, ±0.4 kJ/mol):

O/N=C\[C@@H]1CCCc2[nH]nnc21:

conformer,shape,relative energy (kJ/mol)
1,H13-O1-N2-C3 -177°; N2-C3-C4-C5 -77°,0.00
2,H13-O1-N2-C3 -177°; N2-C3-C4-C5 -76°,1.85
3,H13-O1-N2-C3 176°; N2-C3-C4-C5 68°,10.79
4,H13-O1-N2-C3 175°; N2-C3-C4-C5 91°,15.72

O=C(O)Cc1cccnc1O:

conformer,shape,relative energy (kJ/mol)
1,O1-C2-O3-H12 0°; O1-C2-C4-C5 -15°; C2-C4-C5-C6 107°; N9-C10-O11-H18 -2°,0.00
2,O1-C2-O3-H12 -1°; O1-C2-C4-C5 151°; C2-C4-C5-C6 117°; N9-C10-O11-H18 0°,2.65
3,O1-C2-O3-H12 -179°; O1-C2-C4-C5 114°; C2-C4-C5-C6 -100°; N9-C10-O11-H18 0°,5.42

CS(=O)(=O)[C@@H]1CCC(=O)[C@@H](C#N)C1:

conformer,shape,relative energy (kJ/mol)
1,C1-S2-C5-C6 -169°,0.00
2,C1-S2-C5-C6 -164°,2.96
3,C1-S2-C5-C6 -64°,5.19
4,C1-S2-C5-C6 -70°,9.67

CS(=O)(=O)[C@@H]1CCC(=O)[C@H](C#N)C1:

conformer,shape,relative energy (kJ/mol)
1,C1-S2-C5-C6 -175°,0.00
2,C1-S2-C5-C6 63°,0.53
3,C1-S2-C5-C6 -63°,1.29
4,C1-S2-C5-C6 -179°,7.57
5,C1-S2-C5-C6 -70°,10.25

C=CNc1ccccc1Cl:

conformer,shape,relative energy (kJ/mol)
1,C1-C2-N3-C4 -180°; C2-N3-C4-C5 -1°,0.00
2,C1-C2-N3-C4 -6°; C2-N3-C4-C5 -33°,7.33
3,C1-C2-N3-C4 162°; C2-N3-C4-C5 -124°,18.58

C1C[C@@H]([C@@H]2CO2)N1:

conformer,shape,relative energy (kJ/mol)
1,C2-C3-C4-C5 -96°,0.00
2,C2-C3-C4-C5 136°,4.83
3,C2-C3-C4-C5 24°,7.16
4,C2-C3-C4-C5 30°,7.34
5,C2-C3-C4-C5 17°,9.10